# Interaction energies, calculated (gas phase, molecules kept rigid in the shapes that they have in contact, zero with the same shapes far apart, machine-learned potential, ±0.1 kcal/mol)

## ethane, CC and tetrahydrofuran, C1CCOC1, C···C

distance (Å): interaction energy (kcal/mol)
3.21: -0.7
3.41: -1.7
3.61: -1.9
3.81: -1.8
4.01: -1.6
4.31: -1.2
4.61: -0.8
5.11: -0.5
5.61: -0.3
6.61: -0.1
7.61: -0.1
9.61: 0.0

## fluoroform, FC(F)F and uracil, O=c1cc[nH]c(=O)[nH]1, C···O

2.60: -2.1
2.80: -4.9
3.00: -5.5
3.20: -5.1
3.40: -4.5
3.70: -3.4
4.00: -2.5
4.50: -1.5
5.00: -1.0
6.00: -0.4
7.00: -0.2
9.00: -0.1

## CC#C[S@@](C)=O and benzene, c1ccccc1, C···C

3.00: -3.6
3.20: -5.3
3.40: -5.7
3.60: -5.5
3.80: -4.9
4.10: -4.0
4.40: -3.1
4.90: -1.9
5.40: -1.2
6.40: -0.5
7.40: -0.2
9.40: 0.0

## CP(C)/C=C/P and trimethylamine, CN(C)C, P···N

2.73: -2.6
2.93: -4.3
3.13: -4.7
3.33: -4.5
3.53: -4.0
3.83: -3.2
4.13: -2.4
4.63: -1.5
5.13: -0.9
6.13: -0.3
7.13: -0.1
9.13: 0.0

## C=C(O)CC and acetone, CC(C)=O, H···O

1.46: -3.1
1.66: -7.7
1.86: -8.7
2.06: -8.2
2.26: -7.1
2.56: -5.5
2.86: -4.1
3.36: -2.5
3.86: -1.5
4.86: -0.7
5.86: -0.3
7.86: -0.1

## CC[C@@H](C)CO and pyrrole, c1cc[nH]c1, H···C

2.02: -2.9
2.22: -5.0
2.42: -5.5
2.62: -5.2
2.82: -4.6
3.12: -3.6
3.42: -2.8
3.92: -1.8
4.42: -1.1
5.42: -0.5
6.42: -0.3
8.42: -0.1